# Bond dissociation enthalpy by substituent (calculated, isolated molecules, 298.15 K, ±2 kJ/mol)

{"substituent": "H", "molecule": "N#CCCc1ccccc1", "product": "N#CC[CH]c1ccccc1 + [H]", "bond_dissociation_enthalpy_kj_per_mol": 373.9}
{"substituent": "hydroxymethyl", "molecule": "N#CCCc1cccc(CO)c1", "product": "N#CC[CH]c1cccc(CO)c1 + [H]", "bond_dissociation_enthalpy_kj_per_mol": 374.4}
{"substituent": "ethyl", "molecule": "CCc1cccc(CCC#N)c1", "product": "CCc1cccc([CH]CC#N)c1 + [H]", "bond_dissociation_enthalpy_kj_per_mol": 375.0}
{"substituent": "methoxy", "molecule": "COc1cccc(CCC#N)c1", "product": "COc1cccc([CH]CC#N)c1 + [H]", "bond_dissociation_enthalpy_kj_per_mol": 375.0}
{"substituent": "chloro", "molecule": "N#CCCc1cccc(Cl)c1", "product": "N#CC[CH]c1cccc(Cl)c1 + [H]", "bond_dissociation_enthalpy_kj_per_mol": 375.3}
{"substituent": "amino", "molecule": "N#CCCc1cccc(N)c1", "product": "N#CC[CH]c1cccc(N)c1 + [H]", "bond_dissociation_enthalpy_kj_per_mol": 375.7}
{"substituent": "phenyl", "molecule": "N#CCCc1cccc(-c2ccccc2)c1", "product": "N#CC[CH]c1cccc(-c2ccccc2)c1 + [H]", "bond_dissociation_enthalpy_kj_per_mol": 376.3}
{"substituent": "tert-butyl", "molecule": "CC(C)(C)c1cccc(CCC#N)c1", "product": "CC(C)(C)c1cccc([CH]CC#N)c1 + [H]", "bond_dissociation_enthalpy_kj_per_mol": 376.3}
{"substituent": "mercapto", "molecule": "N#CCCc1cccc(S)c1", "product": "N#CC[CH]c1cccc(S)c1 + [H]", "bond_dissociation_enthalpy_kj_per_mol": 377.0}
{"substituent": "acetamido", "molecule": "CC(=O)Nc1cccc(CCC#N)c1", "product": "CC(=O)Nc1cccc([CH]CC#N)c1 + [H]", "bond_dissociation_enthalpy_kj_per_mol": 377.3}
{"substituent": "acetyl", "molecule": "CC(=O)c1cccc(CCC#N)c1", "product": "CC(=O)c1cccc([CH]CC#N)c1 + [H]", "bond_dissociation_enthalpy_kj_per_mol": 378.7}
{"substituent": "dimethylamino", "molecule": "CN(C)c1cccc(CCC#N)c1", "product": "CN(C)c1cccc([CH]CC#N)c1 + [H]", "bond_dissociation_enthalpy_kj_per_mol": 379.3}